**Heats of reaction (computed, gas phase, 298.15 K, from a machine-learned potential, ±0.02 eV)**

reaction	ΔH (eV)
N#Cc1ccn[nH]1 + O[N+](=O)[O-] -> N#Cc1cc([N+](=O)[O-])n[nH]1 + O	-1.005
N#Cc1ccn[nH]1 + ClCl -> N#Cc1cc(Cl)n[nH]1 + Cl	-1.132
N#Cc1ccn[nH]1 + C -> C#N + Cc1ccn[nH]1	0.235
N#Cc1ccn[nH]1 + O -> NC(=O)c1ccn[nH]1	-0.960